## Reaction enthalpies from bond strengths (calculated, isolated molecules, 298.15 K, bond dissociation enthalpies in kcal/mol, ±0.6 kcal/mol)

CC(CBr)[N+](=O)[O-] + O -> OCBr + CC[N+](=O)[O-]
Broken: C-C in CC(CBr)[N+](=O)[O-] 84.6, O-H in O 118.6
Formed: C-O in OCBr 95.0, C-H in CC[N+](=O)[O-] 95.7
ΔH = 203.2 - 190.7 = 12.5 kcal/mol

CC(C)c1ccc(Cl)c(-c2ccccc2)c1 + C -> CCl + CC(C)c1cccc(-c2ccccc2)c1
Broken: Cl-C in CC(C)c1ccc(Cl)c(-c2ccccc2)c1 95.4, C-H in C 104.7
Formed: Cl-C in CCl 83.6, C-H in CC(C)c1cccc(-c2ccccc2)c1 112.8
ΔH = 200.1 - 196.4 = 3.7 kcal/mol

C#Cc1cnccc1N + Br -> C#CBr + Nc1ccncc1
Broken: C-C in C#Cc1cnccc1N 142.7, Br-H in Br 87.2
Formed: C-Br in C#CBr 95.3, C-H in Nc1ccncc1 113.7
ΔH = 229.9 - 209.0 = 20.9 kcal/mol

COC(=O)C1CC(=O)N(C(=O)OC)C1 + C -> CC + COC(=O)C1CC(=O)N(C(=O)O)C1
Broken: C-O in COC(=O)C1CC(=O)N(C(=O)OC)C1 87.3, C-H in C 104.7
Formed: C-C in CC 90.0, O-H in COC(=O)C1CC(=O)N(C(=O)O)C1 115.6
ΔH = 192.0 - 205.6 = -13.6 kcal/mol